# Conformers, computed (isolated molecules, atoms numbered as in the SMILES, hydrogens last, machine-learned potential, ±0.004 eV)

## COCC[C@H](N)c1ccncc1

| conformer | shape | relative energy (eV) |
| --- | --- | --- |
| 1 | C1-O2-C3-C4 -178°; O2-C3-C4-C5 58°; C3-C4-C5-N6 178°; C4-C5-N6-H21 57°; C4-C5-C7-C8 -98° | 0.000 |
| 2 | C1-O2-C3-C4 179°; O2-C3-C4-C5 62°; C3-C4-C5-N6 -78°; C4-C5-N6-H21 53°; C4-C5-C7-C8 -90°; hydrogen bond N6-H···O2 2.14 Å | 0.020 |
| 3 | C1-O2-C3-C4 -178°; O2-C3-C4-C5 -53°; C3-C4-C5-N6 -55°; C4-C5-N6-H21 70°; C4-C5-C7-C8 85° | 0.028 |
| 4 | C1-O2-C3-C4 -176°; O2-C3-C4-C5 56°; C3-C4-C5-N6 180°; C4-C5-N6-H21 180°; C4-C5-C7-C8 73° | 0.038 |
| 5 | C1-O2-C3-C4 71°; O2-C3-C4-C5 63°; C3-C4-C5-N6 -70°; C4-C5-N6-H21 177°; C4-C5-C7-C8 84°; hydrogen bond N6-H···O2 2.16 Å | 0.043 |

## COc1ccc([C@H](C)N)cc1

| conformer | shape | relative energy (eV) |
| --- | --- | --- |
| 1 | C1-O2-C3-C4 0°; C5-C6-C7-C8 -107°; C6-C7-N9-H21 -61° | 0.000 |
| 2 | C1-O2-C3-C4 -1°; C5-C6-C7-C8 -116°; C6-C7-N9-H21 67° | 0.031 |
| 3 | C1-O2-C3-C4 179°; C5-C6-C7-C8 -111°; C6-C7-N9-H21 -50° | 0.040 |
| 4 | C1-O2-C3-C4 0°; C5-C6-C7-C8 -2°; C6-C7-N9-H21 179° | 0.063 |
| 5 | C1-O2-C3-C4 -180°; C5-C6-C7-C8 -6°; C6-C7-N9-H21 179° | 0.069 |

## COc1ccc([C@H](N)CBr)cc1

| conformer | shape | relative energy (eV) |
| --- | --- | --- |
| 1 | C1-O2-C3-C4 -180°; C5-C6-C7-N8 41°; C6-C7-N8-H19 62°; C6-C7-C9-Br10 -176° | 0.000 |
| 2 | C1-O2-C3-C4 -180°; C5-C6-C7-N8 47°; C6-C7-N8-H19 49°; C6-C7-C9-Br10 -68° | 0.073 |
| 3 | C1-O2-C3-C4 1°; C5-C6-C7-N8 27°; C6-C7-N8-H19 49°; C6-C7-C9-Br10 67° | 0.076 |
| 4 | C1-O2-C3-C4 0°; C5-C6-C7-N8 -152°; C6-C7-N8-H19 -70°; C6-C7-C9-Br10 67° | 0.081 |
| 5 | C1-O2-C3-C4 180°; C5-C6-C7-N8 -120°; C6-C7-N8-H19 -174°; C6-C7-C9-Br10 -176° | 0.102 |

## COc1ccc([C@H](N)CC2CCC2)cc1

| conformer | shape | relative energy (eV) |
| --- | --- | --- |
| 1 | C1-O2-C3-C4 0°; C5-C6-C7-N8 -131°; C6-C7-N8-H22 177°; C6-C7-C9-C10 -62°; C7-C9-C10-C11 78° | 0.000 |
| 2 | C1-O2-C3-C4 -179°; C5-C6-C7-N8 -139°; C6-C7-N8-H22 174°; C6-C7-C9-C10 -177°; C7-C9-C10-C11 63° | 0.018 |
| 3 | C1-O2-C3-C4 1°; C5-C6-C7-N8 61°; C6-C7-N8-H22 51°; C6-C7-C9-C10 -57°; C7-C9-C10-C11 -170° | 0.028 |
| 4 | C1-O2-C3-C4 179°; C5-C6-C7-N8 59°; C6-C7-N8-H22 -69°; C6-C7-C9-C10 -58°; C7-C9-C10-C11 -176° | 0.031 |
| 5 | C1-O2-C3-C4 0°; C5-C6-C7-N8 -134°; C6-C7-N8-H22 178°; C6-C7-C9-C10 -63°; C7-C9-C10-C11 -74° | 0.038 |

## COc1ccc([C@H](N)CCC(=O)O)cc1

| conformer | shape | relative energy (eV) |
| --- | --- | --- |
| 1 | C1-O2-C3-C4 179°; C5-C6-C7-N8 47°; C6-C7-N8-H22 60°; C6-C7-C9-C10 -60°; C7-C9-C10-C11 -69° | 0.000 |
| 2 | C1-O2-C3-C4 0°; C5-C6-C7-N8 -137°; C6-C7-N8-H22 177°; C6-C7-C9-C10 -63°; C7-C9-C10-C11 -69° | 0.000 |
| 3 | C1-O2-C3-C4 -179°; C5-C6-C7-N8 -137°; C6-C7-N8-H22 59°; C6-C7-C9-C10 -61°; C7-C9-C10-C11 -69° | 0.004 |
| 4 | C1-O2-C3-C4 -180°; C5-C6-C7-N8 60°; C6-C7-N8-H22 53°; C6-C7-C9-C10 177°; C7-C9-C10-C11 -80° | 0.018 |
| 5 | C1-O2-C3-C4 0°; C5-C6-C7-N8 -133°; C6-C7-N8-H22 163°; C6-C7-C9-C10 174°; C7-C9-C10-C11 53° | 0.030 |

## COc1ccc([C@H](N)CCCl)cc1

| conformer | shape | relative energy (eV) |
| --- | --- | --- |
| 1 | C1-O2-C3-C4 -179°; C5-C6-C7-N8 -140°; C6-C7-N8-H20 177°; C6-C7-C9-C10 -59°; C7-C9-C10-Cl11 -64° | 0.000 |
| 2 | C1-O2-C3-C4 0°; C5-C6-C7-N8 -134°; C6-C7-N8-H20 164°; C6-C7-C9-C10 174°; C7-C9-C10-Cl11 58° | 0.020 |
| 3 | C1-O2-C3-C4 -1°; C5-C6-C7-N8 -127°; C6-C7-N8-H20 56°; C6-C7-C9-C10 -54°; C7-C9-C10-Cl11 -63° | 0.032 |
| 4 | C1-O2-C3-C4 1°; C5-C6-C7-N8 26°; C6-C7-N8-H20 59°; C6-C7-C9-C10 60°; C7-C9-C10-Cl11 177° | 0.048 |
| 5 | C1-O2-C3-C4 0°; C5-C6-C7-N8 -133°; C6-C7-N8-H20 169°; C6-C7-C9-C10 -177°; C7-C9-C10-Cl11 177° | 0.081 |